Calculated enthalpies of isomers of C11H13N7O2 (gas phase, 298.15 K, ±0.013 eV)

isomer,enthalpy above the lowest of these (eV)
O=C(Nc1ncn[nH]1)[C@H]1CCN[C@@H]2c3c[nH]nc3O[C@H]12,0.000
O=C(Nc1ncn[nH]1)[C@H]1CCN[C@H]2c3c[nH]nc3O[C@H]21,0.001
O=C(Nc1ncn[nH]1)[C@H]1CCN[C@@H]2c3c[nH]nc3O[C@@H]12,0.155
O=C(Nc1ncn[nH]1)[C@H]1CCN[C@H]2c3c[nH]nc3O[C@@H]21,0.159